Computed deprotonation enthalpies (gas phase, 298.15 K, machine-learned potential, ±0.5 kcal/mol):

NCc1ccc(N)cc1:

ion formed: atom; deprotonation enthalpy (kcal/mol)
- [NH-]c1ccc(CN)cc1: N; 364.5
- [NH-]Cc1ccc(N)cc1: N; 393.4

CCNC(=O)NCOC:

- CCNC(=O)[N-]COC: N; 357.5
- CC[N-]C(=O)NCOC: N; 357.9

CC(O)(C#N)CC(=O)O:

- CC(O)(C#N)CC(=O)[O-]: O; 324.3
- CC(O)(C#N)[CH-]C(=O)O: C; 347.1

O=c1cc(O)cc[nH]1:

- O=c1cc([O-])cc[nH]1: O; 336.9
- O=c1cc(O)cc[n-]1: N; 347.1

CC(=O)Nc1cnno1:

- CC(=O)[N-]c1cnno1: N; 330.9
- [CH2-]C(=O)Nc1cnno1: C; 353.9

COCCC(C)CO:

- COCCC(C)C[O-]: O; 374.9

CS(=O)CC(O)CCO:

- CS(=O)CC([O-])CCO: O; 349.6
- CS(=O)CC(O)CC[O-]: O; 354.7
- [CH2-]S(=O)CC(O)CCO: C; 361.1
- CS(=O)[CH-]C(O)CCO: C; 361.9